Computed reaction thermochemistry (isolated molecules, 298.15 K, ±0.5 to 1.2 kcal/mol):

reaction: type; heat of reaction (kcal/mol)
Cc1cccc(NS(=O)(=O)c2cccc3ccccc23)c1 + nitric acid, O[N+](=O)[O-] → Cc1cccc(NS(=O)(=O)c2cc([N+](=O)[O-])cc3ccccc23)c1 + water, O: nitration of the aromatic ring with nitric acid; -29.0
Cc1cccc(NS(=O)(=O)c2cccc3ccccc23)c1 + nitric acid, O[N+](=O)[O-] → Cc1cccc(NS(=O)(=O)c2cccc3cc([N+](=O)[O-])ccc23)c1 + water, O: nitration of the aromatic ring with nitric acid; -29.5
C=CC(CO)N=C=O → C=CC(=C)N=C=O + water, O: loss of water; 2.6
C=CC(CO)N=C=O + chlorine, ClCl → C=CC(Cl)(CO)N=C=O + hydrogen chloride, Cl: chlorination of a saturated carbon; -30.2